A relaxed molecule: calculated positions (Å); atoms in the order of the SMILES, hydrogens last

atom x y z
C1 1.704 3.283 0.147
C2 0.972 2.384 0.495
C3 0.175 1.264 0.851
C4 0.543 0.024 0.476
O5 1.659 -0.215 -0.252
C6 -0.229 -1.218 0.766
C7 -0.863 -1.797 -0.496
N8 -1.886 -0.884 -0.995
H9 2.324 4.095 -0.140
H10 -0.727 1.402 1.424
H11 2.098 0.630 -0.417
H12 -1.011 -0.992 1.488
H13 0.452 -1.953 1.199
H14 -0.073 -2.016 -1.220
H15 -1.346 -2.739 -0.239
H16 -2.325 -1.263 -1.823
H17 -1.466 -0.004 -1.265

Bonds of each atom but hydrogen, with their lengths:
C1: C2 1.210, H9 1.061
C2: C1 1.210, C3 1.420
C3: C2 1.420, C4 1.347, H10 1.077
C4: C3 1.347, O5 1.354, C6 1.491
O5: C4 1.354, H11 0.966
C6: C4 1.491, C7 1.526, H12 1.088, H13 1.092
C7: C6 1.526, N8 1.459, H14 1.094, H15 1.089
N8: C7 1.459, H16 1.011, H17 1.012

Double bond: C3=C4
Triple bond: C1#C2

SMILES: C#C/C=C(\O)CCN